# Bonds broken and formed, computed (gas phase, 298.15 K, bond dissociation enthalpies in kJ/mol, ±2 kJ/mol)

Cc1ncncc1Cl + water (O) → methanol (CO) + Clc1cncnc1; broken C-C in Cc1ncncc1Cl 428.0, O-H in water (O) 496.4; formed C-O in methanol (CO) 384.1, C-H in Clc1cncnc1 451.6; ΔH 924.4 - 835.7 = 88.7 kJ/mol